**Calculated geometry (gas phase, Å, at the energy minimum)**

32
C9H12BN3O6S
H -5.1635 2.9856 -3.6741
H 4.8472 -2.5094 1.1032
O 4.3027 -0.1620 0.3569
H 3.1088 -2.9256 1.0550
H -1.8170 -1.3981 -3.0216
C 3.5436 -0.8403 1.0109
B -1.3313 -0.6870 -1.2976
C -1.3660 1.8021 -0.8874
C 1.3406 -0.0440 0.1283
H 2.3735 0.7133 1.8632
C 2.1895 -0.2541 1.3790
C -0.0352 0.4413 0.5516
H 0.0440 1.4333 1.0013
C 3.8562 -2.2387 1.4520
O -0.7897 2.8138 -0.5368
O -1.3408 -1.8964 -0.6917
H -0.2041 -1.2653 3.3200
H 3.7946 -2.3085 2.5370
S -2.8955 3.2272 -2.7423
C 0.2679 -0.5798 2.6253
N -3.6299 1.0953 -1.5537
C -4.4436 2.5466 -3.0027
O 1.5122 -1.1154 2.2834
N -0.9788 0.5295 -0.5410
H 1.8128 0.6908 -0.5219
H 0.4004 0.4124 3.0764
H -1.2245 -1.8114 0.2624
N -4.6934 1.4610 -2.3247
H 1.2454 -0.9900 -0.4093
O -1.5165 -0.5730 -2.6363
C -2.6239 1.9117 -1.6778
O -0.5856 -0.4650 1.5131
SMILES: CC(=O)[C@H]1C[C@@H](N(B(O)O)C(=O)c2nncs2)OCO1